Computed conformers (gas phase, atoms numbered as in the SMILES, hydrogens last, ±0.1 kcal/mol)

C=CC/C=C/C=C/C=C/F:

conformer: shape | energy above the lowest (kcal/mol)
1: C1-C2-C3-C4 -116°; C2-C3-C4-C5 -117°; C4-C5-C6-C7 180°; C6-C7-C8-C9 180° | 0.00
2: C1-C2-C3-C4 10°; C2-C3-C4-C5 -116°; C4-C5-C6-C7 -180°; C6-C7-C8-C9 180° | 0.14
3: C1-C2-C3-C4 117°; C2-C3-C4-C5 -11°; C4-C5-C6-C7 -180°; C6-C7-C8-C9 -180° | 0.20
4: C1-C2-C3-C4 120°; C2-C3-C4-C5 -119°; C4-C5-C6-C7 -179°; C6-C7-C8-C9 -180° | 0.51
5: C1-C2-C3-C4 117°; C2-C3-C4-C5 118°; C4-C5-C6-C7 -179°; C6-C7-C8-C9 36° | 2.96

C=CC/C=C/C=C/C=C\F:

1: C1-C2-C3-C4 117°; C2-C3-C4-C5 117°; C4-C5-C6-C7 -179°; C6-C7-C8-C9 180° | 0.00
2: C1-C2-C3-C4 -117°; C2-C3-C4-C5 10°; C4-C5-C6-C7 179°; C6-C7-C8-C9 180° | 0.24
3: C1-C2-C3-C4 121°; C2-C3-C4-C5 -119°; C4-C5-C6-C7 -179°; C6-C7-C8-C9 -179° | 0.52
4: C1-C2-C3-C4 117°; C2-C3-C4-C5 117°; C4-C5-C6-C7 28°; C6-C7-C8-C9 -180° | 3.13
5: C1-C2-C3-C4 117°; C2-C3-C4-C5 119°; C4-C5-C6-C7 -28°; C6-C7-C8-C9 180° | 3.18

C=CC/C=C/C=C\C=C/F:

1: C1-C2-C3-C4 116°; C2-C3-C4-C5 118°; C4-C5-C6-C7 -180°; C6-C7-C8-C9 180° | 0.00
2: C1-C2-C3-C4 -117°; C2-C3-C4-C5 10°; C4-C5-C6-C7 180°; C6-C7-C8-C9 -180° | 0.08
3: C1-C2-C3-C4 -10°; C2-C3-C4-C5 116°; C4-C5-C6-C7 180°; C6-C7-C8-C9 179° | 0.14
4: C1-C2-C3-C4 -121°; C2-C3-C4-C5 118°; C4-C5-C6-C7 179°; C6-C7-C8-C9 -180° | 0.50
5: C1-C2-C3-C4 -115°; C2-C3-C4-C5 -116°; C4-C5-C6-C7 -42°; C6-C7-C8-C9 174° | 2.85

O=C(Cn1nccn1)c1nnon1:

1: O1-C2-C3-N4 -1°; C2-C3-N4-N5 86°; O1-C2-C9-N10 -1° | 0.00
2: O1-C2-C3-N4 -135°; C2-C3-N4-N5 42°; O1-C2-C9-N10 15° | 0.67
3: O1-C2-C3-N4 137°; C2-C3-N4-N5 -40°; O1-C2-C9-N10 163° | 1.21
4: O1-C2-C3-N4 71°; C2-C3-N4-N5 54°; O1-C2-C9-N10 -4° | 2.27
5: O1-C2-C3-N4 -85°; C2-C3-N4-N5 -44°; O1-C2-C9-N10 9° | 2.28